Calculated reaction enthalpies from bond strengths (gas phase, 298.15 K, bond dissociation enthalpies in kcal/mol, from a machine-learned potential, ±0.6 kcal/mol)

CC(=O)c1nnnn1C + C -> CC + Cn1nnnc1C=O
Broken: C-C in CC(=O)c1nnnn1C 91.2, C-H in C 104.7
Formed: C-C in CC 90.0, C-H in Cn1nnnc1C=O 94.3
ΔH = 195.9 - 184.3 = 11.6 kcal/mol

COC(=O)COc1cccc(C(=O)O)c1 + [H][H] -> O=CO + COC(=O)COc1ccccc1
Broken: C-C in COC(=O)COc1cccc(C(=O)O)c1 106.9, H-H in [H][H] 104.1
Formed: C-H in O=CO 98.4, C-H in COC(=O)COc1ccccc1 112.6
ΔH = 211.0 - 211.0 = 0.0 kcal/mol